Calculated electron affinities of radicals (isolated molecules, 298.15 K, from a machine-learned potential, ±0.5 kcal/mol)

radical	anion	electron affinity (kcal/mol)
[CH2]C(=O)C1CCC(C(=O)O)C1	[CH2-]C(=O)C1CCC(C(=O)O)C1	68.4
CC(=O)[C]1CCC(C(=O)O)C1	CC(=O)[C-]1CCC(C(=O)O)C1	37.9
CC(=O)C1CC[C](C(=O)O)C1	CC(=O)C1CC[C-](C(=O)O)C1	38.9
CC(=O)C1CCC(C([O])=O)C1	CC(=O)C1CCC(C(=O)[O-])C1	83.0
[C]#Cc1cc2cccc(N)c2[nH]1	[C-]#Cc1cc2cccc(N)c2[nH]1	71.4
C#Cc1cc2cccc([NH])c2[nH]1	C#Cc1cc2cccc([NH-])c2[nH]1	41.2
C#CC1=Cc2cccc(N)c2[N]1	C#Cc1cc2cccc(N)c2[n-]1	59.2
CCOC1([N]O)CCCSC1C#Cc1cccnc1	CCOC1([N-]O)CCCSC1C#Cc1cccnc1	34.5
CCOC1(N[O])CCCSC1C#Cc1cccnc1	CCOC1(N[O-])CCCSC1C#Cc1cccnc1	25.7